**Geometry and vibrations (computed, isolated molecules, Å, at the energy minimum)**

C1CNC[C@H]2CC[C@]23CCCN[C@H]3C1, C12H22N2

Vibrational wavenumbers, cm⁻¹: 60, 94, 116, 187, 206, 226, 249, 290, 312, 323, 374, 391, 406, 437, 468, 492, 522, 544, 597, 629, 711, 743, 770, 787, 825, 860, 869, 876, 895, 917, 938, 952, 960, 970, 985, 1005, 1019, 1050, 1064, 1073, 1103, 1129, 1149, 1157, 1167, 1186, 1188, 1199, 1216, 1232, 1242, 1251, 1258, 1270, 1274, 1292, 1306, 1315, 1336, 1344, 1367, 1371, 1380, 1384, 1391, 1399, 1409, 1412, 1419, 1479, 1481, 1482, 1484, 1487, 1498, 1499, 1506, 1508, 1512, 1526, 2944, 3003, 3007, 3010, 3018, 3023, 3033, 3044, 3048, 3052, 3054, 3057, 3061, 3062, 3068, 3068, 3082, 3089, 3100, 3121, 3483, 3558
Zero-point energy: 878 kJ/mol
Entropy at 298.15 K (vibrations below 60 cm^-1 counted as 60): 449.9 J/(mol K)
Rotational constants (GHz): 1.046, 0.618, 0.489

36
C1CNC[C@H]2CC[C@]23CCCN[C@H]3C1 C12H22N2
C -2.39 -0.40 0.80
C -2.17 0.32 2.12
N -0.76 0.54 2.40
C 0.03 -0.69 2.33
C 1.01 -0.72 1.15
C 1.22 -2.11 0.51
C 0.54 -1.62 -0.79
C 0.67 -0.16 -0.28
C 1.99 0.46 -0.76
C 1.98 0.93 -2.21
C 0.83 1.91 -2.38
N -0.44 1.34 -1.96
C -0.48 0.83 -0.58
C -1.92 0.34 -0.44
H -1.93 -1.39 0.84
H -3.46 -0.58 0.70
H -2.66 -0.28 2.91
H -2.67 1.29 2.10
H -0.66 0.96 3.31
H 0.62 -0.80 3.24
H -0.62 -1.57 2.30
H 1.93 -0.25 1.51
H 0.72 -2.94 1.02
H 2.27 -2.37 0.38
H -0.50 -1.95 -0.85
H 1.04 -1.86 -1.73
H 2.21 1.32 -0.12
H 2.80 -0.26 -0.60
H 2.93 1.39 -2.47
H 1.83 0.08 -2.88
H 1.02 2.80 -1.77
H 0.73 2.24 -3.42
H -0.68 0.58 -2.59
H -0.33 1.69 0.07
H -2.55 1.23 -0.58
H -2.14 -0.30 -1.30

C1CNC[C@H]2CC[C@]23CCCN[C@@H]3C1, C12H22N2

Vibrational wavenumbers, cm⁻¹: 74, 125, 162, 184, 196, 229, 245, 271, 289, 348, 364, 400, 404, 430, 454, 495, 513, 538, 555, 679, 718, 752, 772, 792, 827, 861, 873, 882, 903, 931, 939, 953, 970, 991, 1001, 1019, 1036, 1050, 1065, 1077, 1091, 1111, 1123, 1144, 1162, 1174, 1182, 1190, 1216, 1223, 1234, 1234, 1260, 1274, 1280, 1287, 1294, 1313, 1319, 1339, 1349, 1358, 1373, 1379, 1383, 1394, 1398, 1415, 1420, 1478, 1480, 1485, 1489, 1494, 1496, 1501, 1504, 1513, 1518, 1521, 2955, 2960, 3011, 3015, 3018, 3020, 3029, 3041, 3051, 3055, 3058, 3059, 3061, 3066, 3072, 3077, 3084, 3091, 3108, 3126, 3520, 3526
Zero-point energy: 878 kJ/mol
Entropy at 298.15 K (vibrations below 60 cm^-1 counted as 60): 444.6 J/(mol K)
Rotational constants (GHz): 1.016, 0.651, 0.481

36
C1CNC[C@H]2CC[C@]23CCCN[C@@H]3C1 C12H22N2
C 0.52 -0.52 2.51
C -0.66 -1.47 2.26
N -1.98 -0.88 2.15
C -2.11 0.21 1.18
C -1.67 -0.22 -0.21
C -2.30 0.65 -1.33
C -0.95 1.37 -1.52
C -0.25 0.24 -0.72
C 0.35 -0.82 -1.65
C 1.57 -0.28 -2.39
C 2.56 0.34 -1.42
N 1.87 1.34 -0.60
C 0.82 0.76 0.25
C 1.39 -0.23 1.28
H 1.17 -0.97 3.26
H 0.16 0.41 2.94
H -0.72 -2.20 3.07
H -0.47 -2.05 1.35
H -2.28 -0.55 3.06
H -1.57 1.12 1.48
H -3.17 0.47 1.15
H -1.86 -1.29 -0.31
H -2.59 0.06 -2.19
H -3.14 1.27 -1.03
H -0.90 2.31 -0.99
H -0.60 1.53 -2.54
H -0.41 -1.14 -2.37
H 0.62 -1.70 -1.07
H 1.26 0.48 -3.10
H 2.05 -1.08 -2.95
H 3.36 0.84 -1.96
H 3.03 -0.45 -0.82
H 2.54 1.82 -0.02
H 0.39 1.60 0.81
H 2.33 0.20 1.62
H 1.64 -1.18 0.81

C1CNC[C@H]2CC[C@@]23CCCN[C@@H]3C1, C12H22N2

Vibrational wavenumbers, cm⁻¹: 109, 114, 168, 197, 223, 255, 263, 293, 301, 320, 385, 395, 430, 447, 460, 489, 492, 564, 580, 630, 699, 738, 790, 810, 827, 853, 863, 879, 909, 918, 925, 941, 956, 971, 991, 1000, 1032, 1056, 1071, 1088, 1107, 1114, 1131, 1156, 1163, 1181, 1184, 1201, 1210, 1225, 1234, 1244, 1256, 1269, 1279, 1291, 1307, 1318, 1340, 1354, 1358, 1365, 1370, 1380, 1389, 1399, 1409, 1426, 1440, 1472, 1480, 1485, 1488, 1493, 1494, 1500, 1502, 1509, 1511, 1517, 2942, 2989, 3016, 3018, 3021, 3024, 3026, 3028, 3049, 3056, 3057, 3062, 3065, 3069, 3073, 3073, 3079, 3085, 3112, 3127, 3474, 3558
Zero-point energy: 879 kJ/mol
Entropy at 298.15 K (vibrations below 60 cm^-1 counted as 60): 437.9 J/(mol K)
Rotational constants (GHz): 0.970, 0.652, 0.518

36
C1CNC[C@H]2CC[C@@]23CCCN[C@@H]3C1 C12H22N2
C 2.76 -0.09 0.18
C 2.49 1.37 0.57
N 1.40 2.02 -0.17
C 0.20 2.29 0.62
C -0.30 0.97 1.14
C -1.60 0.70 1.91
C -1.55 -0.73 1.30
C -0.69 -0.14 0.14
C -1.60 0.30 -1.00
C -2.13 -0.94 -1.74
C -1.01 -1.89 -2.14
N -0.06 -2.20 -1.07
C 0.44 -0.95 -0.49
C 1.67 -1.16 0.39
H 3.03 -0.11 -0.88
H 3.66 -0.40 0.73
H 3.42 1.91 0.36
H 2.34 1.45 1.65
H 1.74 2.88 -0.57
H -0.54 2.76 -0.03
H 0.40 2.97 1.46
H 0.49 0.55 1.77
H -2.44 1.27 1.53
H -1.57 0.79 3.00
H -2.49 -1.20 1.05
H -0.97 -1.40 1.94
H -1.03 0.92 -1.69
H -2.44 0.90 -0.64
H -2.70 -0.64 -2.62
H -2.83 -1.47 -1.09
H -1.43 -2.83 -2.52
H -0.43 -1.44 -2.95
H -0.53 -2.74 -0.35
H 0.79 -0.36 -1.35
H 2.11 -2.12 0.11
H 1.41 -1.24 1.45

OB(O)[C@H]1C[C@H]1OC(F)(F)F, C4H6BF3O3

Vibrational wavenumbers, cm⁻¹: 32, 52, 89, 128, 171, 211, 272, 348, 417, 439, 491, 547, 570, 605, 636, 652, 679, 707, 726, 828, 869, 896, 986, 1017, 1043, 1059, 1067, 1079, 1140, 1181, 1216, 1234, 1254, 1289, 1313, 1410, 1427, 1459, 1502, 3154, 3176, 3204, 3250, 3840, 3855
Zero-point energy: 308 kJ/mol
Entropy at 298.15 K (vibrations below 60 cm^-1 counted as 60): 424.1 J/(mol K)
Rotational constants (GHz): 2.306, 0.617, 0.554

17
OB(O)[C@H]1C[C@H]1OC(F)(F)F C4H6BF3O3
O -2.55 -1.99 0.42
B -1.69 -0.94 0.31
O -2.20 0.32 0.27
C -0.17 -1.29 0.20
C 0.59 -0.85 -1.05
C 0.92 -0.26 0.28
O 0.49 1.07 0.54
C 1.35 2.03 0.14
F 2.56 1.89 0.68
F 1.52 2.04 -1.19
F 0.85 3.20 0.50
H -3.46 -1.70 0.47
H -1.52 0.99 0.30
H 0.12 -2.26 0.59
H 1.30 -1.53 -1.49
H 0.06 -0.21 -1.74
H 1.84 -0.51 0.77

C[C@H](Cl)CC(N)=O, C4H8ClNO

Vibrational wavenumbers, cm⁻¹: 35, 82, 150, 254, 302, 341, 376, 405, 432, 545, 589, 640, 731, 879, 922, 947, 1036, 1096, 1125, 1159, 1205, 1293, 1312, 1362, 1418, 1423, 1476, 1494, 1505, 1634, 1774, 3042, 3052, 3104, 3113, 3128, 3143, 3595, 3730
Zero-point energy: 322 kJ/mol
Entropy at 298.15 K (vibrations below 60 cm^-1 counted as 60): 374.2 J/(mol K)
Rotational constants (GHz): 3.256, 1.428, 1.205

15
C[C@H](Cl)CC(N)=O C4H8ClNO
C -1.63 0.62 -1.40
C -0.90 -0.20 -0.36
Cl -1.71 0.02 1.24
C 0.56 0.19 -0.23
C 1.29 -0.78 0.68
N 1.90 -0.23 1.77
O 1.35 -1.96 0.42
H -1.58 1.68 -1.16
H -2.68 0.33 -1.45
H -1.18 0.46 -2.38
H -0.97 -1.26 -0.57
H 1.02 0.11 -1.21
H 0.64 1.22 0.12
H 1.63 0.68 2.08
H 2.27 -0.87 2.45

COc1ccc([C@H]2N[C@H]2C2CC2)cc1, C12H15NO

Vibrational wavenumbers, cm⁻¹: 29, 45, 77, 93, 143, 151, 223, 240, 270, 286, 348, 376, 424, 492, 500, 516, 573, 607, 647, 702, 733, 773, 796, 822, 829, 836, 858, 897, 908, 937, 961, 965, 978, 1005, 1031, 1053, 1082, 1085, 1092, 1123, 1132, 1139, 1176, 1183, 1186, 1192, 1205, 1213, 1238, 1246, 1267, 1284, 1331, 1341, 1393, 1426, 1447, 1463, 1476, 1481, 1506, 1515, 1518, 1560, 1628, 1667, 3020, 3087, 3118, 3129, 3143, 3154, 3156, 3159, 3171, 3192, 3203, 3219, 3233, 3254, 3530
Zero-point energy: 649 kJ/mol
Entropy at 298.15 K (vibrations below 60 cm^-1 counted as 60): 469.4 J/(mol K)
Rotational constants (GHz): 1.495, 0.369, 0.350

29
COc1ccc([C@H]2N[C@H]2C2CC2)cc1 C12H15NO
C -2.90 -1.58 3.26
O -2.56 -0.26 2.91
C -1.44 -0.09 2.15
C -1.12 1.23 1.82
C -0.01 1.50 1.05
C 0.82 0.47 0.60
C 2.03 0.78 -0.21
N 2.50 -0.25 -1.15
C 1.97 1.02 -1.68
C 0.70 0.95 -2.46
C -0.13 -0.29 -2.48
C 0.65 0.10 -3.70
C 0.50 -0.84 0.94
C -0.62 -1.13 1.72
H -2.12 -2.05 3.86
H -3.08 -2.19 2.37
H -3.81 -1.52 3.84
H -1.77 2.02 2.17
H 0.23 2.52 0.79
H 2.80 1.34 0.31
H 3.51 -0.24 -1.19
H 2.70 1.71 -2.07
H 0.17 1.89 -2.50
H -1.20 -0.17 -2.50
H 0.24 -1.13 -1.91
H 1.53 -0.49 -3.93
H 0.12 0.48 -4.56
H 1.13 -1.64 0.58
H -0.84 -2.15 1.97